**Isomers, computed (gas phase, 298.15 K)**

**C11H14O2 (±0.2 kcal/mol)**

isomer: relative enthalpy (kcal/mol)
- C#CC/C=C/OCC(=C)CC(C)=O: 0.0
- C#CC/C=C\OCC(=C)CC(C)=O: 0.6

**C14H20 (±0.2 kcal/mol)**

- C[C@@H]1CCC[C@H](Cc2ccccc2)C1: 0.0
- C[C@@H]1CCC[C@@H](Cc2ccccc2)C1: 1.9

**C11H12O4 (±0.7 kcal/mol)**

- CCCOC(=O)c1cccc(C(=O)O)c1: 0.0
- CCc1cccc(C(=O)OCC(=O)O)c1: 4.0
- CCOC(=O)c1cccc(C(=O)OC)c1: 9.8
- CC(=O)c1cccc(C(=O)OCCO)c1: 19.6

**C12H19N3O3S (±0.3 kcal/mol)**

- CC[C@@]1(C)C[C@]1(O[C@@H](C)c1nccnn1)S(C)(=O)=O: 0.0
- CC[C@@]1(C)C[C@@]1(O[C@@H](C)c1nccnn1)S(C)(=O)=O: 0.2
- CC[C@@]1(C)C[C@]1(O[C@H](C)c1nccnn1)S(C)(=O)=O: 0.5
- CC[C@@]1(C)C[C@@]1(O[C@H](C)c1nccnn1)S(C)(=O)=O: 1.1

**C4H3F3N2O (±0.2 kcal/mol)**

- N#C[C@@H]1N[C@H]1OC(F)(F)F: 0.0
- N#C[C@@H]1N[C@@H]1OC(F)(F)F: 1.2

**C12H13NO (±0.2 kcal/mol)**

- C=C[C@@H]1C(=O)N[C@H]1Cc1ccccc1: 0.0
- C=C[C@@H]1C(=O)N[C@@H]1Cc1ccccc1: 0.4